**Acidities (calculated, isolated molecules, 298.15 K, ±0.5 kcal/mol)**

**Cc1oc(N)cc1N**

ion formed	atom	deprotonation enthalpy (kcal/mol)
Cc1oc([NH-])cc1N	N	365.7
Cc1oc(N)cc1[NH-]	N	377.0

**N#Cc1ccoc1CO**

ion formed	atom	deprotonation enthalpy (kcal/mol)
N#Cc1ccoc1C[O-]	O	361.8

**Nc1oc(CO)cc1O**

ion formed	atom	deprotonation enthalpy (kcal/mol)
Nc1oc(CO)cc1[O-]	O	352.3
[NH-]c1oc(CO)cc1O	N	357.2
Nc1oc(C[O-])cc1O	O	372.0

**C#CCc1ccon1**

ion formed	atom	deprotonation enthalpy (kcal/mol)
[C-]#CCc1ccon1	C	372.1

**C#Cc1cc(Br)no1**

ion formed	atom	deprotonation enthalpy (kcal/mol)
[C-]#Cc1cc(Br)no1	C	354.5

**C#Cc1cc(Br)on1**

ion formed	atom	deprotonation enthalpy (kcal/mol)
[C-]#Cc1cc(Br)on1	C	360.3

**C#Cc1cc(C=C)on1**

ion formed	atom	deprotonation enthalpy (kcal/mol)
[C-]#Cc1cc(C=C)on1	C	364.5

**C#Cc1cc(C=O)on1**

ion formed	atom	deprotonation enthalpy (kcal/mol)
[C-]#Cc1cc(C=O)on1	C	358.8

**C#Cc1cc(CN)no1**

ion formed	atom	deprotonation enthalpy (kcal/mol)
[C-]#Cc1cc(CN)no1	C	359.4
C#Cc1cc(C[NH-])no1	N	383.4

**C#Cc1cc(O)on1**

ion formed	atom	deprotonation enthalpy (kcal/mol)
C#Cc1cc([O-])on1	O	324.3
[C-]#Cc1cc(O)on1	C	364.7

**C#Cc1cc(OC)on1**

ion formed	atom	deprotonation enthalpy (kcal/mol)
[C-]#Cc1cc(OC)on1	C	365.3

**C#Cc1cc(SC)no1**

ion formed	atom	deprotonation enthalpy (kcal/mol)
[C-]#Cc1cc(SC)no1	C	358.8